Acidities, calculated (isolated molecules, 298.15 K, machine-learned potential, ±0.03 eV)

O=S(=O)(Nc1ncsn1)C1CCCC1

{"ion_formed": "O=S(=O)([N-]c1ncsn1)C1CCCC1", "atom": "N", "deprotonation_enthalpy_ev": 14.332}
{"ion_formed": "O=S(=O)(Nc1ncsn1)[C-]1CCCC1", "atom": "C", "deprotonation_enthalpy_ev": 15.711}

O=S(=O)(Nc1nnc[nH]1)c1nnc[nH]1

{"ion_formed": "O=S(=O)(Nc1nnc[nH]1)c1nnc[n-]1", "atom": "N", "deprotonation_enthalpy_ev": 13.345}
{"ion_formed": "O=S(=O)(Nc1nnc[n-]1)c1nnc[nH]1", "atom": "N", "deprotonation_enthalpy_ev": 13.484}
{"ion_formed": "O=S(=O)([N-]c1nnc[nH]1)c1nnc[nH]1", "atom": "N", "deprotonation_enthalpy_ev": 13.546}

O=S(=O)(Nc1nncs1)C1CSc2cscc21

{"ion_formed": "O=S(=O)([N-]c1nncs1)C1CSc2cscc21", "atom": "N", "deprotonation_enthalpy_ev": 13.837}
{"ion_formed": "O=S(=O)(Nc1nncs1)[C-]1CSc2cscc21", "atom": "C", "deprotonation_enthalpy_ev": 14.772}

O=S(=O)(c1cc[nH]n1)c1nnco1

{"ion_formed": "O=S(=O)(c1cc[n-]n1)c1nnco1", "atom": "N", "deprotonation_enthalpy_ev": 14.136}

O=S(=O)(c1ccc2nonc2c1)C1CCCc2ccccc21

{"ion_formed": "O=S(=O)(c1ccc2nonc2c1)[C-]1CCCc2ccccc21", "atom": "C", "deprotonation_enthalpy_ev": 14.769}